## Calculated geometry and vibrations of C=C[C@H](OC)S/C=C/OC(F)(F)F, C7H9F3O2S (isolated molecules, Å, at the energy minimum)

22
C7H9F3O2S
C 3.02 0.83 -0.30
C 1.94 0.17 0.08
C 1.14 0.54 1.28
O 0.99 -0.60 2.08
C 0.50 -0.33 3.38
S -0.48 1.29 0.80
C -1.17 -0.07 -0.06
C -1.65 0.10 -1.29
O -2.34 -0.94 -1.89
C -2.54 -0.80 -3.22
F -3.24 0.29 -3.52
F -3.21 -1.86 -3.63
F -1.40 -0.73 -3.89
H 3.39 1.69 0.25
H 3.57 0.54 -1.18
H 1.58 -0.69 -0.47
H 1.62 1.35 1.84
H 1.16 0.37 3.90
H -0.50 0.10 3.34
H 0.47 -1.27 3.90
H -1.27 -1.02 0.45
H -1.57 1.02 -1.85

Vibrational wavenumbers, cm⁻¹: 13, 24, 45, 60, 80, 97, 122, 138, 200, 233, 247, 270, 323, 330, 386, 444, 469, 483, 506, 624, 626, 635, 685, 762, 816, 854, 925, 939, 944, 945, 1007, 1009, 1131, 1148, 1183, 1186, 1212, 1230, 1232, 1265, 1280, 1314, 1324, 1339, 1350, 1464, 1476, 1497, 1520, 1687, 1695, 3013, 3015, 3085, 3148, 3154, 3180, 3186, 3217, 3243
Zero-point energy: 98.7 kcal/mol
Entropy at 298.15 K (vibrations below 60 cm^-1 counted as 60): 513.6 J/(mol K)
Rotational constants (GHz): 1.306, 0.279, 0.260